Reaction enthalpies from bond strengths, computed (gas phase, 298.15 K, bond dissociation enthalpies in kcal/mol, ±0.5 kcal/mol)

CC(=O)c1coc(C)n1 + ClCl → CC(=O)Cl + Cc1nc(Cl)co1: ΔH -21.4 kcal/mol
  broken: C-C in CC(=O)c1coc(C)n1 105.3, Cl-Cl in ClCl 57.8
  formed: C-Cl in CC(=O)Cl 84.2, C-Cl in Cc1nc(Cl)co1 100.3

O=CC(CO)CC(=O)O + CCl → CC(C=O)CO + O=C(O)CCl: ΔH 3.9 kcal/mol
  broken: C-C in O=CC(CO)CC(=O)O 77.8, C-Cl in CCl 83.6
  formed: C-C in CC(C=O)CO 81.6, C-Cl in O=C(O)CCl 75.9

COC(=O)CSCS + O → COO + O=CCSCS: ΔH 84.7 kcal/mol
  broken: O-C in COC(=O)CSCS 100.5, O-H in O 118.6
  formed: O-O in COO 44.1, C-H in O=CCSCS 90.3

O=NCCCCl + Cl → O=NCCC(Cl)Cl + [H][H]: ΔH 17.5 kcal/mol
  broken: C-H in O=NCCCCl 97.5, Cl-H in Cl 103.0
  formed: C-Cl in O=NCCC(Cl)Cl 78.9, H-H in [H][H] 104.1